Reaction thermochemistry, calculated (isolated molecules, 298.15 K, ±0.7 kcal/mol)

reaction	reaction enthalpy (kcal/mol)	ΔG (kcal/mol)	log10 K
COC(=O)c1cccc(F)n1 + chlorine, ClCl = COC(=O)c1nc(F)ccc1Cl + hydrogen chloride, Cl	-22.8	-22.5	16.5
COC(=O)c1cccc(F)n1 + water, O = methanol, CO + O=C(O)c1cccc(F)n1	2.6	1.7	-1.2
COC(=O)c1cccc(F)n1 + nitric acid, O[N+](=O)[O-] = COC(=O)c1cc([N+](=O)[O-])cc(F)n1 + water, O	-25.6	-24.2	17.7
COC(=O)c1cccc(F)n1 + chlorine, ClCl = COC(=O)c1cc(Cl)cc(F)n1 + hydrogen chloride, Cl	-28.0	-27.5	20.2
COC(=O)c1cccc(F)n1 + chlorine, ClCl = O=C(OCCl)c1cccc(F)n1 + hydrogen chloride, Cl	-27.7	-26.9	19.7
COC(=O)c1cccc(F)n1 + nitric acid, O[N+](=O)[O-] = COC(=O)c1ccc([N+](=O)[O-])c(F)n1 + water, O	-20.8	-19.6	14.3
COC(=O)c1cccc(N)n1 + nitric acid, O[N+](=O)[O-] = COC(=O)c1ccc([N+](=O)[O-])c(N)n1 + water, O	-30.3	-29.1	21.3
COC(=O)c1cccc(N)n1 + water, O = methanol, CO + Nc1cccc(C(=O)O)n1	1.6	0.7	-0.5
COC(=O)c1cccc(N)n1 + chlorine, ClCl = Nc1cccc(C(=O)OCCl)n1 + hydrogen chloride, Cl	-28.3	-27.5	20.2
COC(=O)c1cccc(N)n1 + chlorine, ClCl = COC(=O)c1cc(Cl)cc(N)n1 + hydrogen chloride, Cl	-29.1	-28.6	21.0
COC(=O)c1cccc(N)n1 + chlorine, ClCl = COC(=O)c1ccc(Cl)c(N)n1 + hydrogen chloride, Cl	-29.7	-29.1	21.4
COC(=O)c1cccc(N)n1 + nitric acid, O[N+](=O)[O-] = COC(=O)c1nc(N)ccc1[N+](=O)[O-] + water, O	-24.8	-23.5	17.2
COC(=O)c1cccc(O)n1 + water, O = methanol, CO + O=C(O)c1cccc(O)n1	2.9	2.0	-1.4
COC(=O)c1cccc(O)n1 + nitric acid, O[N+](=O)[O-] = COC(=O)c1cc([N+](=O)[O-])cc(O)n1 + water, O	-26.6	-25.2	18.5
COC(=O)c1cccc(O)n1 + chlorine, ClCl = COC(=O)c1cc(Cl)cc(O)n1 + hydrogen chloride, Cl	-28.6	-28.0	20.5
COC(=O)c1cccc(O)n1 + nitric acid, O[N+](=O)[O-] = COC(=O)c1ccc([N+](=O)[O-])c(O)n1 + water, O	-26.0	-24.2	17.7
COC(=O)c1cccc(O)n1 + chlorine, ClCl = O=C(OCCl)c1cccc(O)n1 + hydrogen chloride, Cl	-27.9	-27.1	19.9
COC(=O)c1cccc(O)n1 + chlorine, ClCl = COC(=O)c1ccc(Cl)c(O)n1 + hydrogen chloride, Cl	-26.7	-26.1	19.2
COC(=O)c1cccc(OC(C)=O)n1 + chlorine, ClCl = CC(=O)Oc1cccc(C(=O)OCCl)n1 + hydrogen chloride, Cl	-28.0	-27.1	19.8
COC(=O)c1cccc(OC(C)=O)n1 + nitric acid, O[N+](=O)[O-] = COC(=O)c1ccc([N+](=O)[O-])c(OC(C)=O)n1 + water, O	-24.1	-22.2	16.3
COC(=O)c1cccc(OC(C)=O)n1 + chlorine, ClCl = COC(=O)c1cccc(OC(=O)CCl)n1 + hydrogen chloride, Cl	-22.5	-21.6	15.8
COC(=O)c1cccc(OC(C)=O)n1 + chlorine, ClCl = COC(=O)c1nc(OC(C)=O)ccc1Cl + hydrogen chloride, Cl	-23.2	-22.8	16.7
COC(=O)c1cccc(OC(C)=O)n1 + water, O = acetic acid, CC(=O)O + COC(=O)c1cccc(O)n1	-7.5	-8.6	6.3
COC(=O)c1cccc(OC(C)=O)n1 + water, O = CC(=O)Oc1cccc(C(=O)O)n1 + methanol, CO	2.1	1.2	-0.9
COC(=O)c1cccc(OC(C)=O)n1 + nitric acid, O[N+](=O)[O-] = COC(=O)c1nc(OC(C)=O)ccc1[N+](=O)[O-] + water, O	-21.9	-20.4	14.9
COC(=O)c1cccc([N+](=O)[O-])n1 + chlorine, ClCl = COC(=O)c1cc(Cl)cc([N+](=O)[O-])n1 + hydrogen chloride, Cl	-27.5	-27.0	19.8
COC(=O)c1cccc([N+](=O)[O-])n1 + 3 hydrogen, [H][H] = COC(=O)c1cccc(N)n1 + 2 water, O	-118.5	-115.1	84.4
COC(=O)c1cccc([N+](=O)[O-])n1 + nitric acid, O[N+](=O)[O-] = COC(=O)c1ccc([N+](=O)[O-])c([N+](=O)[O-])n1 + water, O	-18.1	-16.7	12.2
COC(=O)c1cccc([N+](=O)[O-])n1 + water, O = methanol, CO + O=C(O)c1cccc([N+](=O)[O-])n1	2.8	1.9	-1.4
COC(=O)c1cccc([N+](=O)[O-])n1 + nitric acid, O[N+](=O)[O-] = COC(=O)c1cc([N+](=O)[O-])cc([N+](=O)[O-])n1 + water, O	-24.2	-22.8	16.7
COC(=O)c1cccc([N+](=O)[O-])n1 + chlorine, ClCl = COC(=O)c1ccc(Cl)c([N+](=O)[O-])n1 + hydrogen chloride, Cl	-23.1	-22.8	16.7
COC(=O)c1cccc([N+](=O)[O-])n1 + chlorine, ClCl = O=C(OCCl)c1cccc([N+](=O)[O-])n1 + hydrogen chloride, Cl	-27.4	-26.5	19.4
COc1cccc(-c2ccccc2)n1 + chlorine, ClCl = COc1cccc(-c2ccc(Cl)cc2)n1 + hydrogen chloride, Cl	-29.5	-29.0	21.3
COc1cccc(-c2ccccc2)n1 + chlorine, ClCl = COc1nc(-c2ccccc2)ccc1Cl + hydrogen chloride, Cl	-27.1	-26.6	19.5
COc1cccc(-c2ccccc2)n1 + nitric acid, O[N+](=O)[O-] = COc1nc(-c2ccccc2)ccc1[N+](=O)[O-] + water, O	-24.1	-22.7	16.6
COc1cccc(-c2ccccc2)n1 + nitric acid, O[N+](=O)[O-] = COc1cccc(-c2ccccc2[N+](=O)[O-])n1 + water, O	-26.9	-25.1	18.4
COc1cccc(-c2ccccc2)n1 + chlorine, ClCl = ClCOc1cccc(-c2ccccc2)n1 + hydrogen chloride, Cl	-30.1	-29.3	21.5
COc1cccc(C#N)n1 + chlorine, ClCl = N#Cc1cccc(OCCl)n1 + hydrogen chloride, Cl	-28.5	-27.9	20.5
COc1cccc(C#N)n1 + chlorine, ClCl = COc1ccc(Cl)c(C#N)n1 + hydrogen chloride, Cl	-26.1	-25.6	18.8
COc1cccc(C#N)n1 + chlorine, ClCl = COc1nc(C#N)ccc1Cl + hydrogen chloride, Cl	-26.4	-26.0	19.0
COc1cccc(C#N)n1 + nitric acid, O[N+](=O)[O-] = COc1ccc([N+](=O)[O-])c(C#N)n1 + water, O	-22.6	-21.2	15.5
COc1cccc(C#N)n1 + nitric acid, O[N+](=O)[O-] = COc1cc([N+](=O)[O-])cc(C#N)n1 + water, O	-25.7	-24.4	17.9
COc1cccc(C#N)n1 + water, O = COc1cccc(C(N)=O)n1	-23.4	-12.1	8.8
COc1cccc(C(=O)O)n1 + methylamine, CN = CNC(=O)c1cccc(OC)n1 + water, O	-9.4	-9.1	6.7
COc1cccc(C(=O)O)n1 + chlorine, ClCl = COc1cc(Cl)cc(C(=O)O)n1 + hydrogen chloride, Cl	-28.3	-27.9	20.4
COc1cccc(C(=O)O)n1 + nitric acid, O[N+](=O)[O-] = COc1cc([N+](=O)[O-])cc(C(=O)O)n1 + water, O	-25.7	-24.4	17.9
COc1cccc(C(=O)O)n1 + chlorine, ClCl = COc1nc(C(=O)O)ccc1Cl + hydrogen chloride, Cl	-26.4	-25.9	19.0
COc1cccc(C(=O)O)n1 = 2-methoxypyridine, COc1ccccn1 + carbon dioxide, O=C=O	-3.4	-14.4	10.6
COc1cccc(C(=O)O)n1 + methanol, CO = COC(=O)c1cccc(OC)n1 + water, O	-2.6	-1.6	1.2
COc1cccc(C(=O)O)n1 + nitric acid, O[N+](=O)[O-] = COc1ccc([N+](=O)[O-])c(C(=O)O)n1 + water, O	-20.1	-18.9	13.9
COc1cccc(C(C)=O)n1 + hydrogen, [H][H] = COc1cccc(C(C)O)n1	-13.9	-4.8	3.5
COc1cccc(C(C)=O)n1 + hydroxylamine, NO = COc1cccc(C(C)=NO)n1 + water, O	-10.7	-9.2	6.7
COc1cccc(C(C)=O)n1 + methylamine, CN = CN=C(C)c1cccc(OC)n1 + water, O	-0.8	0.2	-0.2
COc1cccc(C(C)=O)n1 + hydrogen cyanide, C#N = COc1cccc(C(C)(O)C#N)n1	-9.5	2.3	-1.7
COc1cccc(C(C)=O)n1 + chlorine, ClCl = COc1ccc(Cl)c(C(C)=O)n1 + hydrogen chloride, Cl	-22.9	-22.3	16.4
COc1cccc(C(C)=O)n1 + chlorine, ClCl = CC(=O)c1cccc(OCCl)n1 + hydrogen chloride, Cl	-29.5	-28.8	21.1
COc1cccc(C(C)=O)n1 + methane, C = ethane, CC + COc1cccc(C=O)n1	9.8	9.1	-6.7
COc1cccc(C(C)=O)n1 + chlorine, ClCl = COc1cccc(C(=O)CCl)n1 + hydrogen chloride, Cl	-24.2	-23.4	17.1
COc1cccc(C(C)C)n1 + nitric acid, O[N+](=O)[O-] = COc1ccc([N+](=O)[O-])c(C(C)C)n1 + water, O	-27.1	-25.4	18.6
COc1cccc(C(C)C)n1 + chlorine, ClCl = COc1cccc(C(C)(C)Cl)n1 + hydrogen chloride, Cl	-31.3	-30.1	22.0
COc1cccc(C(C)C)n1 + nitric acid, O[N+](=O)[O-] = COc1cc([N+](=O)[O-])cc(C(C)C)n1 + water, O	-28.7	-27.3	20.0
COc1cccc(C(C)C)n1 + chlorine, ClCl = COc1ccc(Cl)c(C(C)C)n1 + hydrogen chloride, Cl	-27.8	-27.3	20.0
COc1cccc(C(C)C)n1 + chlorine, ClCl = CC(C)c1cccc(OCCl)n1 + hydrogen chloride, Cl	-30.0	-29.3	21.5
COc1cccc(C(C)C)n1 + chlorine, ClCl = COc1nc(C(C)C)ccc1Cl + hydrogen chloride, Cl	-27.2	-26.7	19.5
COc1cccc(C(F)(F)F)n1 + nitric acid, O[N+](=O)[O-] = COc1nc(C(F)(F)F)ccc1[N+](=O)[O-] + water, O	-21.9	-20.7	15.2
COc1cccc(C(F)(F)F)n1 + chlorine, ClCl = FC(F)(F)c1cccc(OCCl)n1 + hydrogen chloride, Cl	-28.7	-28.0	20.5
COc1cccc(C(F)(F)F)n1 + chlorine, ClCl = COc1cc(Cl)cc(C(F)(F)F)n1 + hydrogen chloride, Cl	-27.1	-26.7	19.6
COc1cccc(C(F)(F)F)n1 + chlorine, ClCl = COc1nc(C(F)(F)F)ccc1Cl + hydrogen chloride, Cl	-26.6	-26.1	19.1
COc1cccc(C(F)(F)F)n1 + nitric acid, O[N+](=O)[O-] = COc1ccc([N+](=O)[O-])c(C(F)(F)F)n1 + water, O	-20.2	-18.6	13.7
COc1cccc(C(N)=O)n1 + chlorine, ClCl = COc1nc(C(N)=O)ccc1Cl + hydrogen chloride, Cl	-26.8	-26.3	19.3
COc1cccc(C(N)=O)n1 + chlorine, ClCl = NC(=O)c1cccc(OCCl)n1 + hydrogen chloride, Cl	-29.5	-28.7	21.0
COc1cccc(C(N)=O)n1 + chlorine, ClCl = COc1cc(Cl)cc(C(N)=O)n1 + hydrogen chloride, Cl	-28.8	-28.3	20.7
COc1cccc(C(N)=O)n1 + nitric acid, O[N+](=O)[O-] = COc1ccc([N+](=O)[O-])c(C(N)=O)n1 + water, O	-20.1	-18.6	13.6
COc1cccc(C(N)=O)n1 + nitric acid, O[N+](=O)[O-] = COc1nc(C(N)=O)ccc1[N+](=O)[O-] + water, O	-22.6	-21.3	15.6
COc1cccc(C(N)=O)n1 + water, O = COc1cccc(C(=O)O)n1 + ammonia, N	3.5	4.0	-2.9